Relaxed molecules: calculated positions (Å); atoms in the order of the SMILES, hydrogens last

atom x y z
C1 -2.375 0.096 -0.840
C2 -2.003 1.543 -1.142
C3 -2.975 2.503 -0.470
C4 -0.535 1.857 -0.766
C5 -0.253 1.661 0.694
C6 0.747 0.920 1.173
C7 1.730 0.176 0.313
C8 1.790 -1.288 0.700
C9 0.657 -2.095 0.632
C10 0.756 -3.431 0.992
N11 1.888 -4.012 1.407
C12 2.968 -3.232 1.468
C13 2.970 -1.883 1.130
C14 1.416 0.329 -1.149
C15 0.416 1.074 -1.618
H16 -1.710 -0.600 -1.353
H17 -2.309 -0.100 0.232
H18 -3.396 -0.112 -1.159
H19 -2.076 1.695 -2.224
H20 -3.988 2.342 -0.841
H21 -2.706 3.542 -0.663
H22 -2.999 2.353 0.610
H23 -0.395 2.922 -0.995
H24 -0.901 2.171 1.395
H25 0.883 0.832 2.244
H26 2.729 0.588 0.497
H27 -0.290 -1.685 0.308
H28 -0.114 -4.072 0.946
H29 3.880 -3.708 1.805
H30 3.884 -1.307 1.203
H31 2.055 -0.211 -1.838
H32 0.260 1.130 -2.691

SMILES: CC(C)[C@H]1C=C[C@@H](c2ccncc2)C=C1

atom x y z
C1 -1.114 -2.985 1.550
C2 -0.641 -1.790 1.140
C3 -0.543 -1.532 -0.270
C4 -0.461 -1.333 -1.459
C5 -0.358 -1.109 -2.899
C6 -0.230 -0.784 2.117
C7 0.227 0.464 1.912
N8 0.416 1.085 0.688
C9 0.875 2.375 0.591
C10 0.962 2.908 -0.816
O11 1.164 3.044 1.563
H12 -1.421 -3.737 0.839
H13 -1.194 -3.208 2.604
H14 -1.328 -1.231 -3.377
H15 0.336 -1.817 -3.346
H16 0.001 -0.103 -3.113
H17 -0.315 -1.092 3.149
H18 0.490 1.095 2.746
H19 0.200 0.572 -0.150
H20 0.097 3.544 -0.998
H21 1.855 3.519 -0.904
H22 0.979 2.118 -1.565

SMILES: C=C(C#CC)/C=C\NC(C)=O

atom x y z
C1 2.806 2.506 -0.241
C2 1.884 2.066 0.402
C3 0.789 1.526 1.159
C4 0.891 1.417 2.664
C5 0.938 0.174 1.827
C6 -0.217 -0.763 1.841
C7 -0.867 -1.191 0.754
C8 -0.555 -0.836 -0.654
C9 -1.641 -0.115 -1.498
C10 -1.188 -0.950 -2.714
C11 -0.579 -1.961 -1.721
H12 3.616 2.900 -0.804
H13 -0.194 1.742 0.766
H14 1.806 1.762 3.119
H15 -0.014 1.609 3.221
H16 1.918 -0.271 1.721
H17 -0.537 -1.118 2.814
H18 -1.708 -1.864 0.893
H19 0.384 -0.288 -0.725
H20 -2.637 -0.409 -1.166
H21 -1.590 0.970 -1.562
H22 -1.950 -1.305 -3.403
H23 -0.411 -0.434 -3.276
H24 -1.307 -2.726 -1.446
H25 0.364 -2.440 -1.972

SMILES: C#C[C@@H]1C[C@H]1/C=C\C1CCC1

atom x y z
C1 2.793 0.492 -2.278
O2 1.877 0.187 -1.249
C3 1.788 1.234 -0.306
C4 0.721 0.866 0.708
C5 0.937 -0.486 1.398
C6 0.095 -1.495 0.600
C7 -1.119 -0.700 0.136
S8 -2.380 -0.696 1.475
C9 -3.721 -0.100 0.444
O10 -2.664 -2.114 1.791
C11 -0.615 0.725 -0.016
O12 -1.182 1.614 -0.605
H13 3.798 0.647 -1.875
H14 2.807 -0.353 -2.959
H15 2.487 1.390 -2.820
H16 1.511 2.170 -0.804
H17 2.753 1.376 0.193
H18 0.639 1.694 1.414
H19 1.988 -0.769 1.424
H20 0.578 -0.437 2.427
H21 0.645 -1.827 -0.277
H22 -0.198 -2.366 1.182
H23 -1.606 -1.070 -0.765
H24 -3.420 0.835 -0.026
H25 -3.931 -0.867 -0.300
H26 -4.582 0.047 1.090

SMILES: COC[C@@H]1CC[C@@H]([S@@](C)=O)C1=O

atom x y z
O1 -3.030 -0.208 1.434
C2 -3.089 0.221 0.307
C3 -1.879 0.578 -0.504
N4 -0.687 0.342 0.258
C5 0.530 0.453 -0.319
O6 0.673 0.831 -1.469
C7 1.714 0.098 0.556
C8 2.617 -0.886 -0.156
Cl9 1.797 -2.465 -0.339
H10 -4.057 0.375 -0.195
H11 -1.885 -0.006 -1.429
H12 -1.961 1.625 -0.811
H13 -0.803 -0.073 1.168
H14 1.404 -0.299 1.522
H15 2.277 1.018 0.727
H16 2.850 -0.534 -1.155
H17 3.528 -1.071 0.404

SMILES: O=CCNC(=O)CCCl

atom x y z
C1 3.849 0.046 -2.959
C2 2.600 -0.159 -2.235
C3 1.563 -0.325 -1.639
C4 0.334 -0.518 -0.934
C5 -0.436 -1.668 -1.146
C6 -1.637 -1.852 -0.474
C7 -2.090 -0.897 0.428
C8 -1.319 0.242 0.639
S9 -1.875 1.459 1.792
C10 -1.079 0.987 3.297
O11 -3.286 1.285 1.973
O12 -1.336 2.726 1.396
C13 -0.120 0.447 -0.031
H14 4.629 -0.609 -2.574
H15 4.187 1.075 -2.857
H16 3.718 -0.168 -4.019
H17 -0.085 -2.410 -1.848
H18 -2.225 -2.740 -0.658
H19 -3.030 -1.009 0.950
H20 -1.400 1.712 4.042
H21 -0.003 1.033 3.158
H22 -1.402 -0.013 3.572
H23 0.441 1.356 0.130

SMILES: CC#Cc1cccc(S(C)(=O)=O)c1